Enthalpies of isomers, computed (isolated molecules, 298.15 K):

**C7H10O2 (±0.19 kcal/mol)**

isomer	ΔH relative to the lowest isomer listed (kcal/mol)
C=C(/C=C/C(=O)O)CC	0.0
C=C(/C=C\C(=O)O)CC	6.6

**C6H9FO2 (±0.19 kcal/mol)**

isomer	ΔH relative to the lowest isomer listed (kcal/mol)
CCC(=O)/C=C(\O)CF	0.0
CCC(=O)/C=C(/O)CF	7.0

**C7H16N2O2Si (±0.2 kcal/mol)**

isomer	ΔH relative to the lowest isomer listed (kcal/mol)
C[Si](C)(C)/C=N\OC(=O)CCN	0.0
C[Si](C)(C)/C=N/OC(=O)CCN	0.1

**C7H14N2O2 (±0.2 kcal/mol)**

isomer	ΔH relative to the lowest isomer listed (kcal/mol)
C/N=C(\CCCO)NC(C)=O	0.0
C/N=C(/CCCO)NC(C)=O	0.6

**C9H5BrN2 (±0.5 kcal/mol)**

isomer	ΔH relative to the lowest isomer listed (kcal/mol)
N#Cc1c[nH]c2cc(Br)ccc12	0.0
N#Cc1cc2cccc(Br)c2[nH]1	1.4
N#Cc1cccc2cc(Br)[nH]c12	2.0
N#Cc1ccc2c(Br)c[nH]c2c1	2.4
C#Cc1nc2ccc(Br)cc2[nH]1	32.7
C#Cc1ccc2nc(Br)[nH]c2c1	33.1

**C16H27FN2O5 (±0.3 kcal/mol)**

isomer	ΔH relative to the lowest isomer listed (kcal/mol)
NCO[C@H]1[C@H]2CCCO[C@@H]2C[C@@H](F)O[C@H]1C(=O)NC1CCOCC1	0.0
NCO[C@H]1[C@H]2CCCO[C@@H]2C[C@H](F)O[C@@H]1C(=O)NC1CCOCC1	4.9
NCO[C@H]1[C@H]2CCCO[C@@H]2C[C@@H](F)O[C@@H]1C(=O)NC1CCOCC1	5.5
NCO[C@H]1[C@H]2CCCO[C@H]2C[C@@H](F)O[C@H]1C(=O)NC1CCOCC1	7.3

**C9H14S (±0.5 kcal/mol)**

isomer	ΔH relative to the lowest isomer listed (kcal/mol)
CCc1ccc(C(C)C)s1	0.0
C1C[C@H]2C[C@H]3S[C@H]3C[C@@H]2C1	8.6
CC[C@@H]1C=C[C@@H](SC)C=C1	20.0
C#CC[C@@H]1CC[C@@H](S)CC1	33.4
C=CS[C@H](C=C)C1CCC1	49.2
S/C=C\[C@H]1C[C@@H]1C1CCC1	52.1

**C15H22OSi (±0.3 kcal/mol)**

isomer	ΔH relative to the lowest isomer listed (kcal/mol)
C=C(CO/C=C\[Si](C)(C)C)c1ccc(C)cc1	0.0
C=C(CO/C=C/[Si](C)(C)C)c1ccc(C)cc1	0.0